Calculated positions (Å), relaxed molecules. Atoms in the order of the SMILES, hydrogens last

## OCCCC#COc1ccccc1

Triple bond: C5#C6
Aromatic bonds: C8:C9, C8:C13, C9:C10, C10:C11, C11:C12, C12:C13

O1: at (-3.494, 1.308, 0.382)
C2: at (-3.114, 0.452, 1.455)
C3: at (-2.380, 1.290, 2.474)
C4: at (-1.097, 1.910, 1.915)
C5: at (-0.121, 0.904, 1.492)
C6: at (0.648, 0.045, 1.147)
O7: at (1.500, -0.896, 0.822)
C8: at (1.853, -1.003, -0.519)
C9: at (1.363, -0.152, -1.495)
C10: at (1.782, -0.342, -2.810)
C11: at (2.671, -1.359, -3.133)
C12: at (3.147, -2.201, -2.131)
C13: at (2.741, -2.028, -0.816)
H14: at (-3.875, 0.771, -0.313)
H15: at (-2.461, -0.348, 1.094)
H16: at (-3.997, -0.001, 1.914)
H17: at (-2.142, 0.667, 3.337)
H18: at (-3.039, 2.091, 2.813)
H19: at (-1.351, 2.539, 1.062)
H20: at (-0.646, 2.558, 2.668)
H21: at (0.674, 0.635, -1.232)
H22: at (1.410, 0.317, -3.581)
H23: at (2.991, -1.497, -4.155)
H24: at (3.838, -2.996, -2.373)
H25: at (3.096, -2.667, -0.021)

## C=C(C)C(=O)/C=C\CO

Double bonds: C1=C2, C4=O5, C6=C7

C1: at (0.755, 1.417, -1.944)
C2: at (0.975, 1.197, -0.643)
C3: at (2.134, 1.786, 0.100)
C4: at (0.094, 0.294, 0.149)
O5: at (0.446, -0.038, 1.276)
C6: at (-1.187, -0.176, -0.427)
C7: at (-1.794, -1.311, -0.054)
C8: at (-1.279, -2.284, 0.976)
O9: at (-1.471, -1.812, 2.295)
H10: at (1.419, 2.051, -2.515)
H11: at (-0.069, 0.965, -2.474)
H12: at (1.788, 2.357, 0.960)
H13: at (2.714, 2.435, -0.550)
H14: at (2.777, 0.998, 0.488)
H15: at (-1.652, 0.446, -1.179)
H16: at (-2.742, -1.547, -0.523)
H17: at (-0.222, -2.494, 0.789)
H18: at (-1.829, -3.219, 0.901)
H19: at (-0.862, -1.067, 2.377)

## C=C[C@H](S/C=C\Cc1ccccc1)C(C)=O

Double bonds: C1=C2, C5=C6, C14=O16
Aromatic bonds: C8:C9, C8:C13, C9:C10, C10:C11, C11:C12, C12:C13

C1: at (-2.810, 4.319, 0.451)
C2: at (-2.374, 3.061, 0.403)
C3: at (-0.927, 2.706, 0.355)
S4: at (-0.366, 2.136, -1.302)
C5: at (-1.341, 0.686, -1.500)
C6: at (-0.832, -0.511, -1.808)
C7: at (0.617, -0.861, -1.927)
C8: at (1.030, -1.951, -0.963)
C9: at (0.523, -1.988, 0.336)
C10: at (0.942, -2.968, 1.229)
C11: at (1.870, -3.927, 0.837)
C12: at (2.375, -3.901, -0.459)
C13: at (1.955, -2.920, -1.351)
C14: at (-0.545, 1.596, 1.322)
C15: at (0.876, 1.589, 1.814)
O16: at (-1.352, 0.753, 1.645)
H17: at (-3.865, 4.546, 0.487)
H18: at (-2.122, 5.154, 0.451)
H19: at (-3.071, 2.234, 0.421)
H20: at (-0.306, 3.586, 0.528)
H21: at (-2.412, 0.818, -1.418)
H22: at (-1.537, -1.322, -1.962)
H23: at (1.220, 0.031, -1.750)
H24: at (0.829, -1.191, -2.946)
H25: at (-0.206, -1.252, 0.653)
H26: at (0.538, -2.984, 2.233)
H27: at (2.194, -4.690, 1.530)
H28: at (3.091, -4.646, -0.777)
H29: at (2.348, -2.906, -2.360)
H30: at (0.976, 2.349, 2.590)
H31: at (1.565, 1.839, 1.008)
H32: at (1.120, 0.616, 2.232)

## C[Si](C)(C)c1ccc(OC(F)(F)F)o1

Aromatic bonds: C5:C6, C5:O14, C6:C7, C7:C8, C8:O14

C1: at (2.995, -0.497, 0.678)
Si2: at (1.561, -0.761, -0.481)
C3: at (1.908, -0.042, -2.165)
C4: at (1.144, -2.571, -0.641)
C5: at (0.111, 0.133, 0.278)
C6: at (-0.060, 0.867, 1.411)
C7: at (-1.425, 1.307, 1.460)
C8: at (-1.973, 0.794, 0.336)
O9: at (-3.208, 0.818, -0.239)
C10: at (-4.178, 1.510, 0.404)
F11: at (-5.273, 1.405, -0.318)
F12: at (-4.418, 1.030, 1.620)
F13: at (-3.874, 2.798, 0.537)
O14: at (-1.107, 0.092, -0.397)
H15: at (2.784, -0.901, 1.668)
H16: at (3.229, 0.563, 0.784)
H17: at (3.887, -0.998, 0.298)
H18: at (2.141, 1.020, -2.100)
H19: at (2.753, -0.548, -2.635)
H20: at (1.044, -0.157, -2.819)
H21: at (0.258, -2.709, -1.261)
H22: at (0.943, -3.017, 0.334)
H23: at (1.965, -3.119, -1.103)
H24: at (0.703, 1.077, 2.140)
H25: at (-1.910, 1.903, 2.210)